Vibrations (computed, gas phase, harmonic)

CN(CCCO)C(=O)Cc1cccs1, C10H15NO2S:

Vibrational wavenumbers, cm⁻¹: 14, 39, 47, 92, 101, 108, 129, 153, 199, 226, 258, 262, 289, 352, 401, 440, 457, 493, 523, 550, 578, 601, 672, 711, 725, 755, 798, 835, 860, 871, 884, 916, 952, 958, 983, 1052, 1061, 1095, 1100, 1106, 1119, 1147, 1164, 1190, 1234, 1276, 1283, 1284, 1310, 1316, 1341, 1390, 1395, 1408, 1446, 1454, 1477, 1480, 1481, 1485, 1490, 1510, 1526, 1541, 1582, 1704, 3016, 3036, 3043, 3047, 3071, 3081, 3084, 3116, 3133, 3138, 3150, 3204, 3224, 3253, 3818
Zero-point energy: 151.7 kcal/mol
Entropy at 298.15 K (vibrations below 60 cm^-1 counted as 60): 509.5 J/(mol K)
Rotational constants (GHz): 0.990, 0.474, 0.439

CN(CCCl)C(=O)CC1CC1, C8H14ClNO:

Vibrational wavenumbers, cm⁻¹: 27, 54, 63, 81, 97, 145, 174, 194, 237, 293, 358, 379, 424, 452, 501, 609, 681, 702, 748, 784, 819, 848, 902, 917, 938, 972, 1010, 1048, 1052, 1058, 1079, 1107, 1137, 1153, 1167, 1202, 1218, 1235, 1250, 1271, 1306, 1318, 1366, 1404, 1420, 1446, 1462, 1476, 1488, 1490, 1497, 1504, 1520, 1542, 1705, 3043, 3054, 3059, 3100, 3105, 3114, 3118, 3145, 3150, 3164, 3169, 3175, 3232, 3245
Zero-point energy: 134.7 kcal/mol
Entropy at 298.15 K (vibrations below 60 cm^-1 counted as 60): 467.1 J/(mol K)
Rotational constants (GHz): 1.355, 0.580, 0.519

CN(CCCl)C(=O)Cc1ccc(C(F)(F)F)cc1, C12H13ClF3NO:

Vibrational wavenumbers, cm⁻¹: 9, 21, 30, 41, 47, 83, 102, 127, 146, 163, 177, 222, 238, 286, 326, 341, 393, 407, 416, 433, 446, 499, 512, 570, 585, 607, 621, 647, 688, 710, 732, 761, 799, 837, 862, 875, 916, 938, 961, 981, 1002, 1039, 1053, 1054, 1091, 1125, 1140, 1149, 1178, 1179, 1206, 1208, 1223, 1237, 1260, 1306, 1317, 1338, 1352, 1358, 1368, 1404, 1439, 1453, 1462, 1485, 1488, 1496, 1508, 1534, 1559, 1628, 1667, 1711, 3040, 3063, 3071, 3099, 3116, 3122, 3124, 3147, 3172, 3177, 3186, 3210, 3211
Zero-point energy: 149.1 kcal/mol
Entropy at 298.15 K (vibrations below 60 cm^-1 counted as 60): 570.0 J/(mol K)
Rotational constants (GHz): 1.080, 0.128, 0.126

CN(CCF)C(=O)COC(F)(F)F, C6H9F4NO2:

Vibrational wavenumbers, cm⁻¹: 27, 38, 52, 69, 107, 118, 121, 175, 216, 246, 285, 346, 406, 422, 443, 495, 523, 563, 609, 629, 670, 720, 747, 866, 874, 943, 1022, 1041, 1089, 1098, 1113, 1158, 1191, 1206, 1234, 1257, 1284, 1309, 1319, 1347, 1396, 1403, 1427, 1458, 1467, 1490, 1508, 1514, 1518, 1547, 1722, 3044, 3064, 3075, 3096, 3119, 3122, 3146, 3161, 3182
Zero-point energy: 102.7 kcal/mol
Entropy at 298.15 K (vibrations below 60 cm^-1 counted as 60): 488.0 J/(mol K)
Rotational constants (GHz): 1.818, 0.389, 0.369

CN(CCF)C(=O)CS(C)(=O)=O, C6H12FNO3S:

Vibrational wavenumbers, cm⁻¹: 36, 40, 54, 82, 108, 125, 164, 178, 182, 232, 264, 290, 350, 378, 436, 454, 454, 499, 541, 595, 666, 725, 772, 829, 875, 922, 948, 984, 993, 1023, 1092, 1109, 1120, 1154, 1188, 1196, 1251, 1273, 1281, 1346, 1359, 1376, 1400, 1425, 1438, 1453, 1462, 1462, 1467, 1492, 1516, 1519, 1538, 1706, 3048, 3065, 3070, 3076, 3095, 3129, 3133, 3139, 3160, 3165, 3173, 3183
Zero-point energy: 120.5 kcal/mol
Entropy at 298.15 K (vibrations below 60 cm^-1 counted as 60): 491.2 J/(mol K)
Rotational constants (GHz): 1.905, 0.421, 0.389

CN(CCF)C(=O)C[SiH3], C5H12FNOSi:

Vibrational wavenumbers, cm⁻¹: 3, 41, 79, 104, 129, 150, 181, 228, 272, 290, 414, 439, 481, 529, 567, 612, 646, 755, 829, 866, 874, 933, 945, 960, 979, 1021, 1087, 1108, 1140, 1154, 1165, 1224, 1265, 1281, 1346, 1402, 1423, 1429, 1453, 1460, 1496, 1502, 1518, 1542, 1686, 2229, 2277, 2285, 3042, 3045, 3066, 3072, 3090, 3107, 3124, 3140, 3171
Zero-point energy: 105.3 kcal/mol
Entropy at 298.15 K (vibrations below 60 cm^-1 counted as 60): 444.7 J/(mol K)
Rotational constants (GHz): 2.724, 0.667, 0.610